# Vibrations, calculated (isolated molecules, harmonic)

## CC(=O)Nc1nnno1, C3H4N4O2

Harmonic vibrations (cm^-1): 63, 84, 180, 184, 315, 326, 429, 535, 545, 630, 646, 670, 767, 802, 906, 998, 1035, 1039, 1066, 1131, 1287, 1311, 1420, 1451, 1462, 1484, 1539, 1634, 1801, 3070, 3144, 3186, 3608
Zero-point energy: 55.4 kcal/mol
Entropy at 298.15 K (vibrations below 60 cm^-1 counted as 60): 371.2 J/(mol K)
Rotational constants (GHz): 4.932, 1.049, 0.870

## CC(=O)Nc1nnsc1C(N)=O, C5H6N4O2S

Harmonic vibrations (cm^-1): 44, 50, 79, 88, 138, 159, 219, 285, 320, 334, 409, 485, 521, 552, 568, 588, 608, 653, 667, 683, 715, 763, 785, 872, 978, 1011, 1057, 1063, 1128, 1155, 1254, 1298, 1305, 1409, 1422, 1477, 1497, 1543, 1575, 1640, 1745, 1759, 3058, 3135, 3174, 3461, 3608, 3674
Zero-point energy: 78.6 kcal/mol
Entropy at 298.15 K (vibrations below 60 cm^-1 counted as 60): 449.1 J/(mol K)
Rotational constants (GHz): 1.258, 0.685, 0.473

## CC(=O)Nc1noc(NCC(C)(C)C)n1, C9H16N4O2

Harmonic vibrations (cm^-1): 26, 36, 49, 56, 81, 132, 177, 188, 204, 226, 259, 274, 277, 308, 329, 354, 356, 378, 390, 406, 417, 468, 544, 554, 598, 641, 707, 751, 763, 779, 793, 897, 922, 923, 940, 955, 956, 962, 1022, 1042, 1056, 1065, 1075, 1110, 1144, 1238, 1255, 1297, 1298, 1322, 1330, 1360, 1394, 1404, 1406, 1421, 1435, 1463, 1482, 1484, 1485, 1491, 1494, 1513, 1515, 1521, 1526, 1568, 1640, 1696, 1775, 3023, 3026, 3033, 3046, 3066, 3097, 3101, 3106, 3108, 3111, 3114, 3116, 3139, 3181, 3618, 3666
Zero-point energy: 162.9 kcal/mol
Entropy at 298.15 K (vibrations below 60 cm^-1 counted as 60): 531.6 J/(mol K)
Rotational constants (GHz): 1.491, 0.250, 0.229